Bond lengths and angles (computed, isolated molecules, atoms numbered as in the SMILES, hydrogens last)

**CCC(C)(C)Oc1ccccc1**

bond,length (Å)
C1-C2,1.522
C2-C3,1.529
C3-C4,1.521
C3-C5,1.517
C3-O6,1.453
O6-C7,1.374
C7:C8,1.393
C8:C9,1.391
C9:C10,1.390
C10:C11,1.391
C11:C12,1.390
C12:C7,1.393

angle,value (degrees)
C1-C2-C3,114.7
C2-C3-C4,109.8
C2-C3-C5,111.9
C2-C3-O6,110.5
C4-C3-C5,110.4
C4-C3-O6,110.8
C5-C3-O6,103.4
C3-O6-C7,118.1
O6-C7-C8,120.7
O6-C7-C12,119.3
C8-C7-C12,119.8
C7-C8-C9,119.9
C8-C9-C10,120.4
C9-C10-C11,119.6

**CCC(C)(C)S**

bond,length (Å)
C1-C2,1.521
C2-C3,1.533
C3-C4,1.523
C3-C5,1.526
C3-S6,1.834

angle,value (degrees)
C1-C2-C3,116.1
C2-C3-C4,111.9
C2-C3-C5,108.9
C2-C3-S6,111.4
C4-C3-C5,109.7
C4-C3-S6,110.0
C5-C3-S6,104.7

**CCC(C)(C)S(C)(=O)=O**

bond,length (Å)
C1-C2,1.525
C2-C3,1.534
C3-C4,1.526
C3-C5,1.530
C3-S6,1.812
S6-C7,1.771
S6=O8,1.437
S6=O9,1.437

angle,value (degrees)
C1-C2-C3,113.9
C2-C3-C4,112.6
C2-C3-C5,111.9
C2-C3-S6,108.6
C4-C3-C5,110.4
C4-C3-S6,108.9
C5-C3-S6,104.0
C3-S6-C7,106.5
C3-S6-O8,107.9
C3-S6-O9,108.0
C7-S6-O8,106.9
C7-S6-O9,107.3
O8-S6-O9,119.5

**CCC(C)(C)[S@](C)=O**

bond,length (Å)
C1-C2,1.523
C2-C3,1.537
C3-C4,1.523
C3-C5,1.520
C3-S6,1.844
S6-C7,1.797
S6=O8,1.486

angle,value (degrees)
C1-C2-C3,116.0
C2-C3-C4,111.9
C2-C3-C5,108.9
C2-C3-S6,104.6
C4-C3-C5,112.2
C4-C3-S6,108.9
C5-C3-S6,110.1
C3-S6-C7,100.1
C3-S6-O8,106.6
C7-S6-O8,106.0

**CCC(C)(C)[SiH3]**

bond,length (Å)
C1-C2,1.524
C2-C3,1.537
C3-C4,1.532
C3-C5,1.533
C3-Si6,1.886

angle,value (degrees)
C1-C2-C3,116.0
C2-C3-C4,110.9
C2-C3-C5,108.1
C2-C3-Si6,111.9
C4-C3-C5,108.6
C4-C3-Si6,109.5
C5-C3-Si6,107.8

**CCC(C)(C)c1ccc(N)cc1**

bond,length (Å)
C1-C2,1.522
C2-C3,1.541
C3-C4,1.533
C3-C5,1.527
C3-C6,1.524
C6:C7,1.393
C7:C8,1.392
C8:C9,1.391
C9-N10,1.400
C9:C11,1.396
C11:C12,1.386
C12:C6,1.399

angle,value (degrees)
C1-C2-C3,115.0
C2-C3-C4,108.2
C2-C3-C5,109.5
C2-C3-C6,109.9
C4-C3-C5,107.8
C4-C3-C6,109.3
C5-C3-C6,112.1
C3-C6-C7,123.3
C3-C6-C12,120.0
C7-C6-C12,116.7
C6-C7-C8,121.8
C7-C8-C9,120.7
C8-C9-N10,121.1
C8-C9-C11,118.2